**Calculated bond dissociation enthalpy by substituent (isolated molecules, 298.15 K, ±0.02 eV)**

substituent	molecule	product	bond dissociation enthalpy (eV)
chloro	CSCOCCl	CSCO[CH]Cl + [H]	4.267
amino	CSCOCN	CSCO[CH]N + [H]	4.113
dimethylamino	CSCOCN(C)C	CSCO[CH]N(C)C + [H]	4.068
ethynyl	C#CCOCSC	C#C[CH]OCSC + [H]	3.719
trifluoromethoxy	CSCOCOC(F)(F)F	CSCO[CH]OC(F)(F)F + [H]	4.360
ethyl	CCCOCSC	CC[CH]OCSC + [H]	4.167
cyclopropyl	CSCOCC1CC1	CSCO[CH]C1CC1 + [H]	4.074
cyano	CSCOCC#N	CSCO[CH]C#N + [H]	3.853
benzyl	CSCOCCc1ccccc1	CSCO[CH]Cc1ccccc1 + [H]	4.133
formyl	CSCOCC=O	CSCO[CH]C=O + [H]	3.638
phenyl	CSCOCc1ccccc1	CSCO[CH]c1ccccc1 + [H]	3.661
methylsulfonyl	CSCOCS(C)(=O)=O	CSCO[CH]S(C)(=O)=O + [H]	4.187

substituent	molecule	product	bond dissociation enthalpy (eV)
2-hydroxyethyl	COc1ccc(-c2ccc(CCO)s2)cc1	COc1ccc(-c2c[c]c(CCO)s2)cc1 + [H]	4.999
trifluoromethyl	COc1ccc(-c2ccc(C(F)(F)F)s2)cc1	COc1ccc(-c2c[c]c(C(F)(F)F)s2)cc1 + [H]	5.064
propynyl	CC#Cc1ccc(-c2ccc(OC)cc2)s1	CC#Cc1[c]cc(-c2ccc(OC)cc2)s1 + [H]	5.037
propargyl	C#CCc1ccc(-c2ccc(OC)cc2)s1	C#CCc1[c]cc(-c2ccc(OC)cc2)s1 + [H]	5.019
fluoromethyl	COc1ccc(-c2ccc(CF)s2)cc1	COc1ccc(-c2c[c]c(CF)s2)cc1 + [H]	5.006
hydroxymethyl	COc1ccc(-c2ccc(CO)s2)cc1	COc1ccc(-c2c[c]c(CO)s2)cc1 + [H]	4.997
allyl	C=CCc1ccc(-c2ccc(OC)cc2)s1	C=CCc1[c]cc(-c2ccc(OC)cc2)s1 + [H]	4.992
ethynyl	C#Cc1ccc(-c2ccc(OC)cc2)s1	C#Cc1[c]cc(-c2ccc(OC)cc2)s1 + [H]	5.044
H	COc1ccc(-c2cccs2)cc1	COc1ccc(-c2c[c]cs2)cc1 + [H]	4.999
cyclopropyl	COc1ccc(-c2ccc(C3CC3)s2)cc1	COc1ccc(-c2c[c]c(C3CC3)s2)cc1 + [H]	4.992

substituent	molecule	product	bond dissociation enthalpy (eV)
cyano	CC(C)(C)N1CCN(C#N)CC1	CC(C)(C)N1C[CH]N(C#N)CC1 + [H]	4.157
cyclopropyl	CC(C)(C)N1CCN(C2CC2)CC1	CC(C)(C)N1C[CH]N(C2CC2)CC1 + [H]	4.061
methoxy	CON1CCN(C(C)(C)C)CC1	CON1[CH]CN(C(C)(C)C)CC1 + [H]	4.175
ethynyl	C#CN1CCN(C(C)(C)C)CC1	C#CN1[CH]CN(C(C)(C)C)CC1 + [H]	4.102
hydroxy	CC(C)(C)N1CCN(O)CC1	CC(C)(C)N1C[CH]N(O)CC1 + [H]	4.183
aminomethyl	CC(C)(C)N1CCN(CN)CC1	CC(C)(C)N1C[CH]N(CN)CC1 + [H]	4.043
vinyl	C=CN1CCN(C(C)(C)C)CC1	C=CN1[CH]CN(C(C)(C)C)CC1 + [H]	3.999
methylthio	CSN1CCN(C(C)(C)C)CC1	CSN1[CH]CN(C(C)(C)C)CC1 + [H]	4.133
hydroxymethyl	CC(C)(C)N1CCN(CO)CC1	CC(C)(C)N1C[CH]N(CO)CC1 + [H]	4.085
isopropyl	CC(C)N1CCN(C(C)(C)C)CC1	CC(C)N1[CH]CN(C(C)(C)C)CC1 + [H]	3.995
methyl	CN1CCN(C(C)(C)C)CC1	CN1[CH]CN(C(C)(C)C)CC1 + [H]	4.043
tert-butyl	CC(C)(C)N1CCN(C(C)(C)C)CC1	CC(C)(C)N1[CH]CN(C(C)(C)C)CC1 + [H]	4.000